**Conformers, computed (isolated molecules, atoms numbered as in the SMILES, hydrogens last, machine-learned potential, ±0.4 kJ/mol)**

**COc1ccc(-c2ccc(C3CC3)o2)cc1**

conformer: shape, relative energy (kJ/mol)
1: C1-O2-C3-C4 1°; C5-C6-C7-C8 -178°; C9-C10-C11-C12 148°, 0.00
2: C1-O2-C3-C4 179°; C5-C6-C7-C8 -173°; C9-C10-C11-C12 145°, 0.65
3: C1-O2-C3-C4 -180°; C5-C6-C7-C8 0°; C9-C10-C11-C12 35°, 5.93
4: C1-O2-C3-C4 0°; C5-C6-C7-C8 -1°; C9-C10-C11-C12 -34°, 6.55

**CO/N=C/C1CCCC1**

1: C1-O2-N3-C4 180°; N3-C4-C5-C6 122°, 0.00
2: C1-O2-N3-C4 -179°; N3-C4-C5-C6 121°, 0.10
3: C1-O2-N3-C4 -180°; N3-C4-C5-C6 118°, 3.50
4: C1-O2-N3-C4 -180°; N3-C4-C5-C6 120°, 4.52
5: C1-O2-N3-C4 178°; N3-C4-C5-C6 -125°, 4.64

**CO/N=C\C1CCCC1**

1: C1-O2-N3-C4 -180°; N3-C4-C5-C6 -120°, 0.00
2: C1-O2-N3-C4 178°; N3-C4-C5-C6 -160°, 0.66
3: C1-O2-N3-C4 -180°; N3-C4-C5-C6 66°, 3.33
4: C1-O2-N3-C4 -179°; N3-C4-C5-C6 91°, 12.15